Computed geometry and vibrations (gas phase, Å, at the energy minimum):

N[C@H]1C[C@H](NS(=O)(=O)c2ccccn2)CC[C@@H]1Sc1nnsc1Cl, C13H16ClN5O2S3

Frequencies (harmonic, cm-1): 10, 15, 26, 34, 43, 62, 80, 92, 122, 150, 162, 163, 190, 216, 221, 254, 261, 270, 300, 305, 327, 338, 369, 384, 406, 408, 409, 440, 455, 477, 491, 506, 525, 531, 536, 578, 609, 625, 634, 670, 678, 752, 756, 769, 791, 810, 814, 850, 880, 901, 922, 928, 942, 946, 987, 989, 1009, 1021, 1031, 1049, 1062, 1085, 1086, 1098, 1108, 1132, 1137, 1156, 1165, 1194, 1214, 1218, 1233, 1251, 1257, 1269, 1280, 1292, 1313, 1316, 1331, 1334, 1369, 1382, 1386, 1403, 1415, 1424, 1462, 1466, 1468, 1481, 1490, 1496, 1503, 1615, 1627, 1651, 2961, 3029, 3038, 3046, 3082, 3084, 3102, 3105, 3105, 3179, 3198, 3214, 3226, 3494, 3575, 3581
Zero-point energy: 8.165 eV
Entropy at 298.15 K (vibrations below 60 cm^-1 counted as 60): 661.7 J/(mol K)
Rotational constants (GHz): 0.402, 0.081, 0.074

40
N[C@H]1C[C@H](NS(=O)(=O)c2ccccn2)CC[C@@H]1Sc1nnsc1Cl C13H16ClN5O2S3
N 0.18 -0.05 -2.21
C 0.36 -0.09 -0.76
C -0.59 -1.15 -0.20
C -0.45 -1.36 1.30
N -0.85 -0.20 2.12
S -2.40 0.15 2.39
O -3.11 -1.08 2.55
O -2.43 1.17 3.38
C -3.02 0.88 0.88
C -4.22 0.45 0.34
C -4.65 1.06 -0.83
C -3.87 2.06 -1.39
C -2.68 2.41 -0.76
N -2.25 1.83 0.36
C 0.99 -1.72 1.64
C 1.97 -0.68 1.09
C 1.79 -0.48 -0.41
S 2.88 0.85 -1.02
C 4.41 0.01 -1.09
N 4.55 -1.32 -0.78
N 5.76 -1.76 -0.89
S 6.82 -0.57 -1.39
C 5.60 0.60 -1.45
Cl 5.82 2.22 -1.90
H -0.77 0.21 -2.43
H 0.79 0.64 -2.63
H 0.13 0.87 -0.28
H -0.38 -2.09 -0.71
H -1.62 -0.88 -0.46
H -1.11 -2.17 1.62
H -0.29 0.64 2.03
H -4.78 -0.34 0.82
H -5.58 0.76 -1.30
H -4.16 2.56 -2.30
H -2.04 3.18 -1.17
H 1.11 -1.82 2.71
H 1.22 -2.69 1.18
H 2.99 -0.99 1.30
H 1.83 0.28 1.60
H 2.05 -1.39 -0.95

N[C@H]1C[C@@H](NS(=O)(=O)c2ccccn2)CC[C@H]1Sc1nnsc1Cl, C13H16ClN5O2S3

Frequencies (harmonic, cm-1): 12, 18, 30, 43, 51, 71, 90, 118, 141, 149, 175, 190, 200, 207, 245, 262, 276, 300, 314, 318, 329, 354, 376, 386, 406, 407, 419, 435, 467, 492, 502, 521, 546, 578, 604, 608, 622, 628, 670, 698, 707, 749, 754, 775, 789, 807, 824, 852, 871, 907, 919, 937, 940, 966, 986, 999, 1008, 1018, 1027, 1032, 1063, 1067, 1084, 1095, 1104, 1110, 1148, 1159, 1164, 1174, 1214, 1223, 1227, 1238, 1266, 1277, 1286, 1291, 1314, 1316, 1331, 1363, 1374, 1378, 1393, 1403, 1406, 1421, 1445, 1457, 1478, 1482, 1492, 1493, 1504, 1615, 1623, 1669, 2987, 3027, 3035, 3041, 3046, 3088, 3091, 3095, 3112, 3175, 3192, 3208, 3228, 3390, 3476, 3562
Zero-point energy: 8.184 eV
Entropy at 298.15 K (vibrations below 60 cm^-1 counted as 60): 645.2 J/(mol K)
Rotational constants (GHz): 0.263, 0.168, 0.131

40
N[C@H]1C[C@@H](NS(=O)(=O)c2ccccn2)CC[C@H]1Sc1nnsc1Cl C13H16ClN5O2S3
N -0.08 -2.50 -0.60
C 1.37 -2.36 -0.50
C 1.92 -1.72 -1.78
C 1.53 -0.25 -1.95
N 0.09 -0.21 -2.22
S -0.71 1.13 -2.63
O 0.23 2.01 -3.25
O -1.91 0.73 -3.29
C -1.27 1.87 -1.10
C -2.53 1.51 -0.62
C -2.93 2.04 0.60
C -2.07 2.90 1.27
C -0.84 3.20 0.69
N -0.44 2.69 -0.47
C 1.95 0.55 -0.72
C 1.35 -0.03 0.55
C 1.77 -1.49 0.70
S 1.28 -2.23 2.31
C -0.25 -1.46 2.66
N -1.43 -1.94 2.16
N -2.48 -1.31 2.56
S -2.08 -0.06 3.62
C -0.43 -0.39 3.51
Cl 0.76 0.50 4.33
H -0.30 -3.21 -1.29
H -0.48 -2.81 0.28
H 1.86 -3.33 -0.36
H 3.01 -1.78 -1.76
H 1.58 -2.30 -2.64
H 2.03 0.15 -2.83
H -0.46 -0.90 -1.70
H -3.16 0.85 -1.19
H -3.89 1.78 1.02
H -2.34 3.34 2.22
H -0.15 3.87 1.18
H 3.05 0.52 -0.66
H 1.66 1.59 -0.84
H 0.26 0.04 0.51
H 1.68 0.53 1.42
H 2.86 -1.53 0.77

O=C(O)Cc1ccc(-c2ccco2)cc1, C12H10O3

Frequencies (harmonic, cm-1): 12, 31, 36, 47, 108, 131, 207, 292, 317, 361, 408, 425, 455, 516, 547, 604, 610, 643, 646, 676, 727, 746, 766, 812, 834, 849, 862, 880, 900, 914, 921, 955, 973, 986, 1030, 1038, 1065, 1108, 1123, 1143, 1192, 1206, 1227, 1239, 1256, 1314, 1316, 1322, 1348, 1389, 1415, 1455, 1485, 1525, 1558, 1613, 1637, 1666, 1817, 3083, 3145, 3180, 3181, 3198, 3212, 3259, 3270, 3292, 3771
Zero-point energy: 5.286 eV
Entropy at 298.15 K (vibrations below 60 cm^-1 counted as 60): 472.8 J/(mol K)
Rotational constants (GHz): 1.972, 0.253, 0.240

25
O=C(O)Cc1ccc(-c2ccco2)cc1 C12H10O3
O -1.69 2.03 -3.74
C -0.78 1.25 -3.73
O -0.83 0.04 -4.33
C 0.53 1.45 -3.01
C 0.44 0.86 -1.62
C -0.26 1.54 -0.62
C -0.38 0.99 0.65
C 0.20 -0.25 0.95
C 0.07 -0.82 2.28
C -0.52 -0.39 3.43
C -0.32 -1.42 4.40
C 0.37 -2.40 3.77
O 0.62 -2.06 2.48
C 0.90 -0.92 -0.06
C 1.01 -0.37 -1.33
H -1.72 -0.03 -4.71
H 1.33 0.98 -3.57
H 0.71 2.52 -2.96
H -0.72 2.49 -0.84
H -0.92 1.53 1.41
H -1.03 0.55 3.57
H -0.65 -1.42 5.42
H 0.74 -3.36 4.08
H 1.35 -1.88 0.16
H 1.55 -0.91 -2.10

CNc1ccc(C(C)C)c(NC2(C)CCCC2)c1, C16H26N2

Frequencies (harmonic, cm-1): 30, 62, 72, 79, 86, 115, 142, 162, 196, 204, 235, 238, 251, 268, 285, 291, 300, 315, 337, 363, 403, 406, 432, 440, 449, 477, 503, 533, 559, 588, 622, 650, 671, 722, 749, 765, 791, 800, 822, 846, 859, 897, 906, 922, 936, 944, 947, 957, 976, 1004, 1020, 1042, 1053, 1066, 1076, 1094, 1113, 1145, 1155, 1168, 1181, 1186, 1193, 1222, 1239, 1247, 1261, 1265, 1280, 1294, 1323, 1327, 1342, 1345, 1350, 1358, 1367, 1398, 1407, 1409, 1420, 1436, 1466, 1490, 1491, 1494, 1496, 1498, 1499, 1506, 1509, 1510, 1512, 1521, 1524, 1525, 1543, 1573, 1637, 1670, 2996, 3002, 3025, 3025, 3035, 3039, 3043, 3053, 3057, 3082, 3095, 3098, 3100, 3102, 3102, 3108, 3108, 3117, 3119, 3124, 3133, 3190, 3215, 3220, 3606, 3646
Zero-point energy: 10.805 eV
Entropy at 298.15 K (vibrations below 60 cm^-1 counted as 60): 573.3 J/(mol K)
Rotational constants (GHz): 0.450, 0.351, 0.215

44
CNc1ccc(C(C)C)c(NC2(C)CCCC2)c1 C16H26N2
C -4.01 2.71 -0.74
N -3.24 1.58 -0.26
C -1.85 1.61 -0.38
C -1.15 2.78 -0.59
C 0.25 2.73 -0.64
C 0.97 1.56 -0.51
C 2.48 1.54 -0.55
C 3.07 1.45 0.86
C 3.09 2.74 -1.28
C 0.24 0.35 -0.31
N 0.94 -0.84 -0.24
C 0.44 -2.11 0.29
C 1.64 -3.04 0.32
C -0.67 -2.75 -0.60
C -1.82 -3.13 0.34
C -1.19 -3.18 1.74
C -0.19 -2.03 1.70
C -1.15 0.40 -0.25
H -5.07 2.47 -0.68
H -3.84 3.58 -0.10
H -3.77 2.99 -1.77
H -3.64 0.69 -0.52
H -1.65 3.73 -0.70
H 0.78 3.66 -0.81
H 2.79 0.65 -1.12
H 4.15 1.34 0.83
H 2.65 0.61 1.43
H 2.83 2.36 1.41
H 4.16 2.61 -1.37
H 2.66 2.85 -2.28
H 2.92 3.66 -0.72
H 1.92 -0.72 -0.06
H 1.36 -4.02 0.72
H 2.43 -2.63 0.97
H 2.05 -3.18 -0.68
H -0.98 -2.06 -1.38
H -0.27 -3.63 -1.10
H -2.60 -2.37 0.34
H -2.30 -4.07 0.06
H -0.66 -4.13 1.88
H -1.91 -3.09 2.54
H 0.58 -2.09 2.47
H -0.71 -1.08 1.82
H -1.72 -0.50 -0.08